Geometry, computed (gas phase, Å, at the energy minimum)

34
C11H16F4O3
O 1.869 -1.868 2.134
H -3.120 0.883 -0.235
H 1.519 1.000 1.125
H 2.744 0.353 -0.911
C 1.719 0.014 -0.764
H -2.713 -0.805 0.056
C 0.780 0.937 -1.533
C -0.785 -0.997 -3.112
H -2.456 -0.383 2.453
C 1.358 -0.009 0.725
H -0.337 -0.384 1.981
H -2.947 1.793 3.149
C 2.288 -0.929 1.495
O -1.083 -0.654 -1.845
O -2.623 1.676 2.256
F 0.474 -1.436 -3.240
H 4.163 -1.037 0.486
C 3.766 -0.632 1.418
C -0.101 -0.394 0.918
H 1.654 -1.000 -1.162
F -1.587 -1.991 -3.455
H 4.275 -1.112 2.249
H 0.999 0.932 -2.599
H 3.961 0.439 1.420
C -2.514 0.218 0.381
C -1.039 0.553 0.174
H -0.255 -1.419 0.574
H -4.029 0.191 1.889
F -1.440 1.571 -1.913
F -0.939 -0.007 -3.985
H 0.903 1.964 -1.184
C -0.680 0.601 -1.302
H -0.872 1.570 0.536
C -2.951 0.360 1.823

Structure: CC(=O)[C@H]1CC[C@@](F)(OC(F)(F)F)[C@@H](CCO)C1

36
C11H14ClN5O5
O -1.961 -3.772 -2.690
N 1.577 -1.724 -3.671
C 0.043 -4.216 -1.638
H 3.770 2.830 1.416
N 0.301 0.093 -0.145
H 0.294 0.074 1.936
H -0.852 3.900 0.700
N -1.976 1.065 2.599
H -2.091 -0.110 0.812
O 1.251 -0.908 -2.523
H -2.209 1.708 -0.670
C -1.949 2.022 0.339
O -1.205 -5.798 -2.897
N -1.141 -4.657 -2.505
C -0.100 0.683 1.121
Cl 1.235 -5.489 -1.508
N 1.192 -2.888 -3.436
H -1.851 0.226 3.153
H 2.475 3.724 2.257
C 0.165 -1.225 -0.346
H -0.284 2.990 -0.691
H 0.847 0.651 -0.790
C -1.628 0.798 1.204
H -2.808 2.557 0.743
C 0.608 -2.968 -2.193
C -0.675 2.896 0.322
H 0.222 2.448 2.240
C 2.770 2.764 1.832
O 2.116 2.202 -0.387
H -0.386 -4.012 -0.661
C 0.348 2.153 1.200
C 1.785 2.366 0.772
C 0.659 -1.724 -1.657
O -0.333 -2.009 0.451
H 2.744 2.038 2.645
H -2.954 1.312 2.668

Structure: CC(=O)[C@H]1CC[C@H](N)[C@H]1NC(=O)c1onnc1[C@H](Cl)[N+](=O)[O-]

36
C11H14ClN5O5
O -0.133 -2.270 6.298
H -0.192 -1.364 -0.989
C -2.658 2.395 -2.141
N 1.188 0.897 4.520
H -2.134 -0.156 -1.568
C -0.924 0.009 -3.400
H 0.385 1.266 0.194
H 2.830 -0.607 -1.081
C 0.946 -0.207 3.734
O 0.425 -1.726 1.250
C 1.157 -0.214 -2.178
O 0.924 1.566 2.460
H -2.999 1.959 -3.079
N 2.345 -0.986 -1.884
C 0.785 0.244 2.465
C 0.006 -0.305 -1.165
H 1.450 0.835 -2.270
C -1.201 0.308 -1.889
H 1.018 -0.409 -4.346
H 0.635 -2.269 3.458
O -1.326 -1.205 4.828
N -0.290 -1.693 5.247
Cl 2.380 -2.078 5.020
H -0.909 0.941 -3.967
H -1.705 -0.613 -3.830
N 0.301 0.262 0.130
C 0.488 -0.505 1.214
H 2.101 -1.942 -1.656
O -0.446 2.497 -1.274
H -2.574 3.473 -2.229
C -1.343 1.804 -1.714
H 0.353 -1.751 -3.423
N 1.184 1.939 3.833
C 0.882 -1.584 4.265
H -3.404 2.153 -1.382
C 0.456 -0.663 -3.452

Structure: CC(=O)[C@H]1CC[C@H](N)[C@H]1NC(=O)c1onnc1[C@@H](Cl)[N+](=O)[O-]

36
C11H14ClN5O5
C 0.155 0.262 1.134
H -2.607 -0.621 -3.037
H -3.030 1.087 -1.364
C -0.526 -0.120 -3.269
H -0.389 -0.930 -3.983
H 1.896 -2.377 -2.465
C 1.271 -2.695 -1.629
C -1.146 0.115 -0.898
H 0.068 0.724 -3.623
H 0.909 -0.113 -1.606
O 0.403 -0.938 1.160
C -2.025 1.020 -1.778
H 1.154 -3.774 -1.636
Cl 3.535 -0.630 3.977
H 1.763 -2.376 -0.709
H -1.755 -0.699 -0.506
C 0.701 1.149 2.193
C 1.796 -0.473 3.852
N 1.126 -0.697 5.212
O 0.557 2.469 2.124
C -0.080 -0.510 -1.835
H -2.370 0.887 -3.935
O -1.112 -2.641 -1.692
N -1.480 2.379 -1.802
O -0.072 -0.474 5.206
N 1.662 2.035 3.955
N -0.588 0.864 0.203
C -0.069 -2.024 -1.702
N 1.204 2.997 3.305
H -0.683 1.871 0.160
H 1.404 -1.257 3.211
O 1.785 -1.100 6.142
C 1.387 0.844 3.322
C -1.995 0.279 -3.113
H -0.679 2.440 -2.419
H -2.171 3.026 -2.156

Structure: CC(=O)[C@H]1CC[C@H](N)[C@@H]1NC(=O)c1onnc1[C@@H](Cl)[N+](=O)[O-]

38
C12H14N4O6S2
H 0.079 -0.157 0.755
H -2.809 1.462 -1.616
C 2.685 0.863 1.106
N 3.210 -1.033 3.195
H -2.285 -1.535 -1.627
O 2.552 -0.488 0.963
H 1.300 -1.458 -1.506
C 3.191 1.630 2.102
O -4.914 -0.485 -1.392
O 3.072 2.945 1.741
H 1.632 -2.954 1.270
H 3.632 1.410 3.053
C -0.938 0.761 -2.433
H -3.886 -0.683 1.471
S 0.228 -1.942 -0.862
C -2.409 0.559 -2.082
C -4.006 -0.786 -0.652
H -0.803 1.658 -3.033
N 2.418 -3.080 3.199
H -3.625 -2.286 0.826
C 2.661 -1.270 2.037
H -0.548 1.749 -0.566
N 2.169 -2.511 2.001
S 1.529 1.387 -1.475
O 1.444 2.631 -2.176
H -0.558 -0.088 -3.002
C -0.158 0.894 -1.127
C -2.569 -0.603 -1.122
N 3.036 -2.196 3.899
C 2.222 1.746 0.079
C -4.224 -1.383 0.708
C 2.493 2.999 0.532
C -0.375 -0.324 -0.218
O -1.753 -0.446 0.043
H -5.279 -1.601 0.837
O 2.243 0.282 -2.048
H -3.001 0.365 -2.973
H 2.340 3.967 0.093

Structure: CC(=O)[C@H]1CC[C@H](S(=O)(=O)c2cocc2Oc2nnn[nH]2)[C@H](S)O1

38
C12H14N4O6S2
N 2.670 1.712 -1.714
C -1.702 -0.014 1.745
O -0.311 -0.647 3.829
O -0.140 1.687 2.995
O -1.031 0.264 -0.583
H 1.828 -2.075 2.788
N 0.787 2.780 -1.677
C 1.633 2.018 -0.983
H 3.695 -0.113 -0.316
H -2.924 0.540 0.131
H -0.205 0.367 -3.057
H -2.451 0.343 2.459
C 0.279 -0.589 -2.865
H 1.135 -0.390 -2.219
H -1.532 -3.004 -0.042
H -0.886 2.693 1.392
C -1.890 0.756 0.431
C 1.930 -1.284 2.069
C -1.411 -1.067 -0.937
O 2.975 -1.333 1.228
C 1.839 0.509 0.759
H 0.622 -1.039 -3.791
S -1.867 2.560 0.490
C -1.186 -2.010 0.233
H -2.476 -1.065 -1.208
H -0.141 3.082 -1.414
N 1.309 2.950 -2.909
S -0.223 0.278 2.740
C -0.657 -1.534 -2.177
C 2.924 -0.229 0.419
H -1.665 -2.088 2.352
H -0.114 -2.075 0.421
N 2.427 2.312 -2.920
O 1.362 1.695 0.282
H -3.002 -1.637 1.310
O -0.851 -2.667 -2.555
C -1.929 -1.509 1.469
C 1.180 -0.177 1.826

Structure: CC(=O)[C@H]1CC[C@@H](S(=O)(=O)c2cocc2Oc2nnn[nH]2)[C@@H](S)O1